A distorted molecule: computed positions (Å), relaxed positions (Å), forces (eV/Å, ±0.009) and work on the way back, half of force times distance (eV); atoms in the order of the SMILES, hydrogens last

Cc1ccc(-c2ccc(CC(=O)O)[nH]2)cc1

atom x y z x0 y0 z0 Fx Fy Fz work
C1 -0.61 -3.33 3.83 -0.64 -3.35 3.84 -2.61 -1.86 0.73 0.06
C2 -0.59 -2.50 2.63 -0.58 -2.48 2.61 0.69 2.75 -1.75 0.05
C3 -0.35 -1.10 2.69 -0.34 -1.11 2.71 -0.11 0.29 0.59 0.00
C4 -0.32 -0.28 1.53 -0.31 -0.30 1.58 0.16 -0.52 2.68 0.07
C5 -0.49 -0.87 0.31 -0.50 -0.84 0.31 -0.21 0.81 -1.83 0.01
C6 -0.45 -0.02 -0.89 -0.47 -0.01 -0.89 -1.16 -1.95 -0.08 0.00
C7 -0.99 -0.19 -2.14 -0.98 -0.22 -2.15 -1.29 -1.75 -1.28 0.03
C8 -0.68 0.94 -2.94 -0.65 0.91 -2.94 0.78 -0.24 1.30 0.02
C9 0.08 1.77 -2.12 0.06 1.78 -2.15 -0.90 0.34 -1.61 0.03
C10 0.58 3.15 -2.49 0.60 3.13 -2.46 2.01 -0.92 1.63 0.05
C11 1.97 3.47 -1.82 1.93 3.43 -1.81 -3.89 -2.89 2.60 0.15
O12 2.27 3.05 -0.71 2.28 3.04 -0.73 0.21 0.48 -1.12 0.01
O13 2.65 4.26 -2.53 2.68 4.24 -2.56 3.46 2.28 -1.23 0.05
N14 0.14 1.16 -0.90 0.14 1.22 -0.90 2.33 3.09 1.23 0.09
C15 -0.75 -2.22 0.19 -0.72 -2.22 0.21 0.50 0.13 2.38 0.03
C16 -0.78 -3.01 1.34 -0.77 -3.02 1.34 -0.13 0.40 0.06 0.00
H17 -0.29 -2.85 4.72 -0.26 -2.83 4.71 0.42 0.60 0.61 0.01
H18 -0.07 -4.26 3.72 -0.06 -4.26 3.70 0.26 -0.14 -0.11 0.00
H19 -1.70 -3.65 4.03 -1.67 -3.65 4.05 1.57 0.42 -0.20 0.02
H20 -0.22 -0.61 3.69 -0.19 -0.66 3.69 -0.07 -0.61 -1.03 0.01
H21 -0.17 0.79 1.69 -0.16 0.76 1.70 -0.06 -0.47 -0.31 0.01
H22 -1.58 -1.09 -2.47 -1.56 -1.07 -2.46 0.77 1.21 0.49 0.02
H23 -0.91 1.09 -3.96 -0.92 1.08 -3.97 -0.19 0.15 -0.50 0.00
H24 -0.07 3.91 -2.14 -0.07 3.92 -2.11 -0.62 0.66 0.32 0.01
H25 0.72 3.28 -3.54 0.70 3.25 -3.54 -0.21 -0.24 -0.73 0.01
H26 3.51 4.42 -2.04 3.48 4.43 -2.05 -0.91 -0.02 -0.58 0.02
H27 0.73 1.55 -0.16 0.77 1.58 -0.20 -0.40 -0.34 -0.55 0.00
H28 -0.84 -2.65 -0.76 -0.85 -2.66 -0.77 -0.26 -0.70 -1.43 0.01
H29 -0.97 -4.05 1.26 -0.94 -4.08 1.23 -0.12 -0.95 -0.27 0.02

Sum of the work: 0.79 eV. Energy above the relaxed shape: 0.83 eV